## Proton affinities (computed, isolated molecules, 298.15 K, machine-learned potential, ±0.5 kcal/mol)

### c1ccc2c(c1)CCCC(Oc1cocn1)O2

ion formed,atom,proton affinity (kcal/mol)
c1ccc2c(c1)CCCC(Oc1coc[nH+]1)O2,N,217.0
c1ccc2c(c1)CCCC(Oc1cocn1)[OH+]2,O,207.9

### CC(=O)Oc1cnccc1CN

ion formed,atom,proton affinity (kcal/mol)
CC(=O)Oc1c[nH+]ccc1CN,N,228.1
CC(=O)Oc1cnccc1C[NH3+],N,224.8

### COCC1=CC1C(F)F

ion formed,atom,proton affinity (kcal/mol)
C[OH+]CC1=CC1C(F)F,O,197.9

### NC=CP

ion formed,atom,proton affinity (kcal/mol)
NC=C[PH3+],P,215.9
[NH3+]C=CP,N,206.8

### COc1nc(S(C)(=O)=O)cs1

ion formed,atom,proton affinity (kcal/mol)
COc1[nH+]c(S(C)(=O)=O)cs1,N,211.4
COc1nc(S(C)(=O)=[OH+])cs1,O,198.8
C[OH+]c1nc(S(C)(=O)=O)cs1,O,167.3

### O=CCCC(=O)C(=O)O

ion formed,atom,proton affinity (kcal/mol)
O=CCCC(=O)C(O)=[OH+],O,195.5
O=CCCC(=O)C(=O)[OH2+],O,174.8

### CCC(CF)=NC

ion formed,atom,proton affinity (kcal/mol)
CCC(CF)=[NH+]C,N,228.8